**Geometry and vibrations (computed, gas phase, Å, at the energy minimum)**

N#Cc1ccc([C@@H]2CC=CC(=O)C2)cc1, C13H11NO

Harmonic vibrations (cm^-1): 31, 54, 74, 103, 140, 149, 222, 274, 292, 307, 407, 421, 461, 473, 497, 514, 550, 570, 602, 653, 673, 741, 749, 766, 823, 854, 855, 893, 907, 940, 974, 983, 990, 1009, 1039, 1058, 1109, 1129, 1160, 1188, 1200, 1221, 1222, 1257, 1275, 1288, 1317, 1327, 1350, 1371, 1397, 1421, 1448, 1463, 1481, 1548, 1612, 1660, 1668, 1745, 2282, 3017, 3026, 3037, 3077, 3115, 3165, 3181, 3183, 3201, 3208, 3209
Zero-point energy: 5.617 eV
Entropy at 298.15 K (vibrations below 60 cm^-1 counted as 60): 467.8 J/(mol K)
Rotational constants (GHz): 1.967, 0.257, 0.250

26
C13H11NO
N -5.5622 1.3767 1.8124
C -4.4991 1.0537 1.4855
C -3.1814 0.6551 1.0829
C -2.4094 1.5028 0.2853
C -1.1354 1.1143 -0.0965
C -0.6074 -0.1160 0.3044
C 0.7843 -0.5306 -0.1001
C 1.8489 0.3878 0.5036
C 3.2217 0.0550 0.0025
C 3.4468 -0.6190 -1.1332
C 2.3424 -1.0439 -2.0140
O 2.5436 -1.6939 -3.0205
C 0.9527 -0.5911 -1.6195
C -1.3921 -0.9518 1.0971
C -2.6708 -0.5771 1.4881
H -2.8118 2.4551 -0.0278
H -0.5482 1.7799 -0.7150
H 0.9598 -1.5362 0.2933
H 1.6209 1.4311 0.2613
H 1.8253 0.3196 1.5923
H 4.0631 0.3844 0.6000
H 4.4461 -0.8641 -1.4652
H 0.8062 0.4054 -2.0484
H 0.2278 -1.2576 -2.0832
H -0.9990 -1.9092 1.4121
H -3.2728 -1.2304 2.1025

CSc1nnnn1[C@@H](C[C@@H]1[C@H]2CCC[C@@H](C(C)=O)[C@@H]21)C(F)(F)F, C14H19F3N4OS

Harmonic vibrations (cm^-1): 20, 39, 50, 57, 70, 75, 89, 97, 108, 116, 130, 132, 174, 176, 184, 209, 217, 240, 259, 271, 306, 316, 341, 355, 395, 418, 440, 483, 497, 509, 522, 538, 562, 589, 598, 609, 697, 706, 725, 728, 764, 780, 799, 806, 834, 893, 897, 911, 947, 967, 976, 995, 1000, 1003, 1014, 1019, 1042, 1048, 1058, 1078, 1084, 1101, 1120, 1137, 1161, 1166, 1181, 1197, 1198, 1223, 1226, 1243, 1265, 1271, 1279, 1288, 1317, 1321, 1327, 1331, 1339, 1351, 1361, 1369, 1372, 1398, 1402, 1411, 1442, 1444, 1468, 1474, 1483, 1485, 1487, 1492, 1494, 1502, 1504, 1514, 1756, 3041, 3042, 3045, 3050, 3060, 3064, 3064, 3081, 3082, 3089, 3094, 3108, 3112, 3120, 3128, 3142, 3158, 3168, 3180
Zero-point energy: 9.032 eV
Entropy at 298.15 K (vibrations below 60 cm^-1 counted as 60): 658.7 J/(mol K)
Rotational constants (GHz): 0.330, 0.206, 0.161

42
C14H19F3N4OS
C -2.2099 -2.9447 1.9073
S -1.9984 -2.7365 0.1279
C -0.2875 -2.4826 0.1044
N 0.5728 -2.6887 1.0824
N 1.7875 -2.3332 0.5813
N 1.6947 -1.9271 -0.6338
N 0.3854 -2.0160 -0.9656
C -0.1102 -1.5587 -2.2454
C 0.2375 -0.0917 -2.4820
C -0.6274 0.8017 -1.6344
C -0.0673 2.1171 -1.1670
C -0.5743 3.4520 -0.6898
C -0.1766 3.4931 0.8250
C 0.9583 2.5144 1.2199
C 0.6473 0.9945 0.9009
C 0.1824 0.3136 2.1768
C 1.2504 -0.0599 3.1673
O -0.9942 0.1030 2.3940
C -0.4203 1.0647 -0.1575
C 0.3899 -2.4679 -3.3608
F 1.6872 -2.3166 -3.6033
F 0.1700 -3.7499 -3.0718
F -0.2718 -2.1845 -4.4887
H -1.6209 -3.7881 2.2513
H -3.2695 -3.1412 2.0476
H -1.9197 -2.0306 2.4160
H -1.1932 -1.6895 -2.2222
H 1.2947 0.0519 -2.2600
H 0.0843 0.1380 -3.5372
H -1.6816 0.7521 -1.8865
H 1.0052 2.1307 -1.3438
H -1.6571 3.5365 -0.7876
H -0.1262 4.2813 -1.2379
H 0.1322 4.4993 1.1091
H -1.0549 3.2592 1.4284
H 1.1664 2.6442 2.2835
H 1.8725 2.7927 0.6942
H 1.5698 0.5153 0.5669
H 2.0425 0.6867 3.1998
H 0.8151 -0.1990 4.1524
H 1.6960 -0.9991 2.8348
H -1.3811 1.2630 0.3040

CSc1nnnn1[C@@H](C[C@@H]1[C@H]2CCC[C@H](C(C)=O)[C@H]21)C(F)(F)F, C14H19F3N4OS

Harmonic vibrations (cm^-1): 31, 42, 61, 66, 73, 75, 90, 99, 111, 116, 128, 140, 170, 183, 206, 213, 231, 238, 268, 296, 303, 329, 329, 348, 361, 408, 420, 442, 486, 519, 531, 547, 587, 589, 606, 644, 694, 711, 726, 728, 754, 791, 818, 859, 869, 890, 901, 944, 958, 964, 992, 998, 1000, 1012, 1015, 1033, 1042, 1054, 1076, 1092, 1106, 1109, 1122, 1131, 1138, 1151, 1192, 1193, 1208, 1221, 1230, 1237, 1240, 1263, 1294, 1308, 1314, 1326, 1331, 1334, 1355, 1365, 1370, 1380, 1386, 1394, 1396, 1413, 1416, 1439, 1468, 1472, 1481, 1484, 1488, 1491, 1496, 1498, 1502, 1507, 1763, 3018, 3027, 3028, 3032, 3042, 3052, 3064, 3069, 3085, 3087, 3093, 3106, 3115, 3124, 3145, 3162, 3165, 3174, 3180
Zero-point energy: 9.049 eV
Entropy at 298.15 K (vibrations below 60 cm^-1 counted as 60): 654.5 J/(mol K)
Rotational constants (GHz): 0.351, 0.203, 0.163

42
C14H19F3N4OS
C -2.6572 -2.9033 -0.3925
S -0.9617 -3.0986 0.1934
C -0.1663 -2.1466 -1.0168
N -0.7252 -1.6849 -2.1211
N 0.2466 -0.9913 -2.7684
N 1.3494 -1.0170 -2.1175
N 1.1268 -1.7518 -0.9963
C 2.1687 -1.7581 0.0147
C 1.7482 -1.0442 1.2983
C 1.2521 0.3428 0.9871
C 0.4527 1.1135 1.9950
C 0.6419 2.6042 2.1523
C 0.5156 3.3598 0.8318
C -0.7605 2.9561 0.1034
C -0.6793 1.4911 -0.3580
C -2.0396 1.0725 -0.8932
C -2.3512 1.4664 -2.3094
O -2.8312 0.4591 -0.2073
C -0.2207 0.5721 0.7577
C 2.7060 -3.1604 0.2569
F 3.0120 -3.7697 -0.8857
F 3.8174 -3.0855 0.9946
F 1.8400 -3.9364 0.9114
H -3.2595 -3.4855 0.3006
H -2.7487 -3.3008 -1.3974
H -2.9475 -1.8576 -0.3625
H 2.9870 -1.2118 -0.4535
H 2.6175 -1.0165 1.9573
H 0.9685 -1.6134 1.8067
H 1.9158 0.9336 0.3629
H 0.2300 0.5820 2.9122
H 1.6038 2.8159 2.6237
H -0.1312 2.9750 2.8297
H 1.3786 3.1655 0.1891
H 0.5109 4.4317 1.0308
H -1.6111 3.0681 0.7819
H -0.9352 3.6070 -0.7539
H 0.0279 1.4451 -1.1930
H -2.0747 2.5035 -2.4976
H -1.7499 0.8410 -2.9720
H -3.4052 1.3111 -2.5171
H -0.8616 -0.2835 0.9220

Nc1ccc(/C=C/C(=O)CC2CC2)cc1, C13H15NO

Harmonic vibrations (cm^-1): 21, 33, 56, 65, 101, 123, 148, 197, 221, 304, 311, 345, 353, 380, 402, 416, 468, 505, 549, 573, 586, 652, 670, 736, 779, 806, 808, 825, 832, 841, 858, 870, 888, 922, 955, 971, 973, 1003, 1010, 1030, 1052, 1078, 1087, 1112, 1138, 1147, 1198, 1202, 1222, 1232, 1252, 1280, 1295, 1318, 1319, 1345, 1355, 1362, 1415, 1472, 1476, 1486, 1519, 1559, 1624, 1654, 1670, 1677, 1713, 3050, 3108, 3144, 3150, 3155, 3166, 3169, 3175, 3181, 3186, 3201, 3231, 3244, 3576, 3681
Zero-point energy: 6.835 eV
Entropy at 298.15 K (vibrations below 60 cm^-1 counted as 60): 504.9 J/(mol K)
Rotational constants (GHz): 1.509, 0.224, 0.207

30
C13H15NO
N 1.3631 -5.1521 -1.9580
C 1.1155 -3.9425 -1.3206
C 0.0258 -3.8070 -0.4518
C -0.2586 -2.5903 0.1380
C 0.5279 -1.4590 -0.1150
C 0.2676 -0.1569 0.4881
C -0.6766 0.1297 1.4011
C -0.8984 1.4651 1.9796
O -1.7422 1.6143 2.8482
C -0.1213 2.6580 1.4615
C -0.6754 3.1275 0.1350
C -0.7376 4.6011 -0.1484
C -2.0008 3.8315 0.1275
C 1.6087 -1.6046 -0.9890
C 1.9041 -2.8215 -1.5830
H 2.3094 -5.2843 -2.2710
H 1.0032 -5.9643 -1.4869
H -0.6009 -4.6650 -0.2464
H -1.1082 -2.5191 0.8021
H 0.9208 0.6404 0.1502
H -1.3448 -0.6305 1.7849
H 0.9423 2.4304 1.3734
H -0.2403 3.4461 2.2039
H -0.4749 2.4840 -0.7107
H -0.3790 5.2670 0.6224
H -0.5556 4.9345 -1.1585
H -2.6701 3.6459 -0.6979
H -2.4817 3.9740 1.0841
H 2.2323 -0.7463 -1.2049
H 2.7457 -2.9061 -2.2580